**Reaction energies (computed, gas phase, 298.15 K, machine-learned potential, ±3 kJ/mol)**

| reaction | heat of reaction (kJ/mol) |
| --- | --- |
| N#CCOC(=O)C(O)O -> N#CCOC(=O)C(=O)O + hydrogen, [H][H] | 36.9 |
| N#CCOC(=O)C(O)O + chlorine, ClCl -> N#CC(Cl)OC(=O)C(O)O + hydrogen chloride, Cl | -94.1 |
| N#CCOC(=O)C(O)O + methane, C -> hydrogen cyanide, C#N + CCOC(=O)C(O)O | 6.6 |
| N#CCOC(=O)C(O)O + water, O -> N#CCO + O=C(O)C(O)O | 10.2 |
| N#CCOC(=O)C(O)O + water, O -> NC(=O)COC(=O)C(O)O | -102.4 |
| N#CCOC(=O)C(O)O + methane, C -> acetonitrile, CC#N + COC(=O)C(O)O | -16.5 |
| N#CCOC(=O)C(O)O + chlorine, ClCl -> N#CCOC(=O)C(O)(O)Cl + hydrogen chloride, Cl | -128.3 |
| NCC(O)C(=O)OCF -> NC=CC(=O)OCF + water, O | -17.1 |
| NCC(O)C(=O)OCF + chlorine, ClCl -> NCC(O)C(=O)OC(F)Cl + hydrogen chloride, Cl | -115.6 |
| NCC(O)C(=O)OCF + water, O -> NCC(O)C(=O)O + OCF | -11.1 |
| NCC(O)C(=O)OCF -> NCC(=O)C(=O)OCF + hydrogen, [H][H] | 95.7 |
| NCC(O)C(=O)OCF + methane, C -> CC(=O)OCF + ethanolamine, NCCO | 15.9 |
| NCC(O)C(=O)OCF + methane, C -> CC(O)CN + O=COCF | 30.0 |
| NCC(O)C(=O)OCF + chlorine, ClCl -> NCC(O)(Cl)C(=O)OCF + hydrogen chloride, Cl | -132.0 |
| NCC(O)C(=O)OCO + chlorine, ClCl -> NCC(O)(Cl)C(=O)OCO + hydrogen chloride, Cl | -129.3 |
| NCC(O)C(=O)OCO + chlorine, ClCl -> NC(Cl)C(O)C(=O)OCO + hydrogen chloride, Cl | -143.2 |
| NCC(O)C(=O)OCO + methane, C -> ethylamine, CCN + O=C(CO)OCO | 34.4 |
| NCC(O)C(=O)OCO -> NCC(=O)C(=O)OCO + hydrogen, [H][H] | 99.8 |
| NCC(O)C(=O)OCO + methane, C -> CC(O)CN + O=COCO | 34.6 |
| NCC(O)C(=O)OCO -> NCC(O)C(=O)OC=O + hydrogen, [H][H] | 63.5 |
| NCC(O)C(=O)OCO -> NC=CC(=O)OCO + water, O | 2.0 |
| NCC(O)C(=O)OCO + water, O -> NCC(O)C(=O)O + OCO | 9.2 |
| NCCOC(=O)C(O)S + chlorine, ClCl -> NCC(Cl)OC(=O)C(O)S + hydrogen chloride, Cl | -128.8 |
| NCCOC(=O)C(O)S + methane, C -> CC(=O)OCCN + OCS | 11.8 |
| NCCOC(=O)C(O)S + chlorine, ClCl -> NC(Cl)COC(=O)C(O)S + hydrogen chloride, Cl | -139.9 |
| NCCOC(=O)C(O)S + water, O -> ethanolamine, NCCO + O=C(O)C(O)S | 14.3 |
| NCCOC(=O)C(O)S + methane, C -> ethylamine, CCN + COC(=O)C(O)S | 23.7 |
| NCCOC(=O)C(O)S -> NCCOC(=O)C(=O)S + hydrogen, [H][H] | 62.4 |